**Computed isomers (isolated molecules, 298.15 K, ±2 kJ/mol)**

C13H16O2

isomer                         ΔH relative to the lowest isomer listed (kJ/mol)
CC(=O)c1cc(C(C)=O)cc(C(C)C)c1  0.0
CC(=O)c1cccc(C(C)C)c1C(C)=O    23.5
CC(C)(C)c1cc2ccc(CO)cc2o1      41.8
C=Cc1cc(OC(C)=O)ccc1C(C)C      53.4
CC(C)(C)c1ccc2cc(CO)oc2c1      54.7
CCc1cc(OC(C)=O)cc(C2CC2)c1     77.5
COc1cc2ccc(C(C)(C)C)cc2o1      81.2
c1cc2c(c(OCC3CC3)c1)OCCC2      180.2

C18H19N5

isomer                                          ΔH relative to the lowest isomer listed (kJ/mol)
C#Cc1ccnc(C#C[C@@H]2C[C@@H]2NC)c1CCCc1cnn[nH]1  0.0
C#Cc1ccnc(C#C[C@@H]2C[C@H]2NC)c1CCCc1cnn[nH]1   21.1